# Bonds broken and formed (computed, isolated molecules, 298.15 K, bond dissociation enthalpies in kcal/mol, ±0.5 kcal/mol)

N=CCS + [H][H] → CS + C=N
Broken: C-C in N=CCS 83.1, H-H in [H][H] 104.1
Formed: C-H in CS 94.8, C-H in C=N 95.9
ΔH = 187.2 - 190.7 = -3.5 kcal/mol

O=CCSC(=O)CF + Cl → O=C(Cl)CF + O=CCS
Broken: C-S in O=CCSC(=O)CF 76.1, Cl-H in Cl 103.0
Formed: C-Cl in O=C(Cl)CF 83.6, S-H in O=CCS 87.6
ΔH = 179.1 - 171.2 = 7.9 kcal/mol

CC(C)C(O)C(=O)OCC#N + S → CC(C)C(O)S + N#CCOC=O
Broken: C-C in CC(C)C(O)C(=O)OCC#N 92.9, S-H in S 90.9
Formed: C-S in CC(C)C(O)S 73.0, C-H in N#CCOC=O 100.6
ΔH = 183.8 - 173.6 = 10.2 kcal/mol

CC(C)(C)c1cnc(C2CC2)nc1 + ClCl → Clc1cnc(C2CC2)nc1 + CC(C)(C)Cl
Broken: C-C in CC(C)(C)c1cnc(C2CC2)nc1 100.9, Cl-Cl in ClCl 57.8
Formed: C-Cl in Clc1cnc(C2CC2)nc1 97.2, C-Cl in CC(C)(C)Cl 85.4
ΔH = 158.7 - 182.6 = -23.9 kcal/mol